**Calculated reaction energies (isolated molecules, 298.15 K, from a machine-learned potential, ±0.6 kcal/mol)**

reaction,ΔH (kcal/mol),ΔG (kcal/mol)
C#CC(N)C(=O)OCF + C ⇌ C#CCN + CC(=O)OCF,0.3,-2.2
NCC1CCCC1=O + [H][H] ⇌ NCC1CCCC1O,-13.2,-4.4
CC(C)(C)CC(=N)OCc1ccc(C#N)cc1 + O ⇌ CC(C)(C)CC(=N)OCc1ccc(C(N)=O)cc1,-16.3,-5.4